Computed enthalpies of homolysis (isolated molecules, 298.15 K, some bonds left out, ±0.7 kcal/mol)

Cc1cc(CCOC(C)(C)C)nc(C(F)F)c1

bond: radicals formed | enthalpy of homolysis (kcal/mol)
C-C: [CH2]c1cc(C)cc(C(F)F)n1 + [CH2]OC(C)(C)C | 77.0
C-C: C[C](C)OCCc1cc(C)cc(C(F)F)n1 + methyl radical ([CH3]) | 86.7
C-O: Cc1cc(CC[O])nc(C(F)F)c1 + tert-butyl radical (C[C](C)C) | 86.9
C-O: [CH2]Cc1cc(C)cc(C(F)F)n1 + CC(C)(C)[O] | 87.2
C-H: Cc1cc([CH]COC(C)(C)C)nc(C(F)F)c1 + hydrogen atom ([H]) | 90.5
C-H: [CH2]c1cc(CCOC(C)(C)C)nc(C(F)F)c1 + hydrogen atom ([H]) | 91.0
C-H: Cc1cc(C[CH]OC(C)(C)C)nc(C(F)F)c1 + hydrogen atom ([H]) | 94.9
C-H: Cc1cc(CCOC(C)(C)C)nc([C](F)F)c1 + hydrogen atom ([H]) | 95.7
C-C: Cc1c[c]nc(CCOC(C)(C)C)c1 + F[CH]F | 102.0
C-H: [CH2]C(C)(C)OCCc1cc(C)cc(C(F)F)n1 + hydrogen atom ([H]) | 102.2
C-C: Cc1c[c]nc(C(F)F)c1 + [CH2]COC(C)(C)C | 103.3
C-C: methyl radical ([CH3]) + CC(C)(C)OCCc1c[c]cc(C(F)F)n1 | 104.0
C-F: Cc1cc([CH]F)nc(CCOC(C)(C)C)c1 + fluorine atom ([F]) | 108.4
C-H: Cc1[c]c(CCOC(C)(C)C)nc(C(F)F)c1 + hydrogen atom ([H]) | 113.6
C-H: Cc1[c]c(C(F)F)nc(CCOC(C)(C)C)c1 + hydrogen atom ([H]) | 114.6

Cc1cc(CCS(C)(=O)=O)c(O)nc1F

C-S: Cc1cc(CC[S](=O)=O)c(O)nc1F + methyl radical ([CH3]) | 71.9
C-S: [CH2]Cc1cc(C)c(F)nc1O + C[S](=O)=O | 74.5
C-C: [CH2]c1cc(C)c(F)nc1O + [CH2]S(C)(=O)=O | 82.3
C-H: Cc1cc([CH]CS(C)(=O)=O)c(O)nc1F + hydrogen atom ([H]) | 88.1
O-H: Cc1cc(CCS(C)(=O)=O)c([O])nc1F + hydrogen atom ([H]) | 90.9
C-H: [CH2]c1cc(CCS(C)(=O)=O)c(O)nc1F + hydrogen atom ([H]) | 91.4
C-H: Cc1cc(C[CH]S(C)(=O)=O)c(O)nc1F + hydrogen atom ([H]) | 100.6
C-H: [CH2]S(=O)(=O)CCc1cc(C)c(F)nc1O + hydrogen atom ([H]) | 104.2
C-C: Cc1c[c]c(O)nc1F + [CH2]CS(C)(=O)=O | 107.3
C-C: methyl radical ([CH3]) + CS(=O)(=O)CCc1c[c]c(F)nc1O | 107.7
C-H: Cc1[c]c(CCS(C)(=O)=O)c(O)nc1F + hydrogen atom ([H]) | 114.4
C-O: Cc1cc(CCS(C)(=O)=O)[c]nc1F + hydroxyl radical ([OH]) | 116.3
C-F: Cc1[c]nc(O)c(CCS(C)(=O)=O)c1 + fluorine atom ([F]) | 127.2

Cc1cc(CO)cc(C(=O)OC2SCCS2)c1F

C-O: [CH2]c1cc(C)c(F)c(C(=O)OC2SCCS2)c1 + hydroxyl radical ([OH]) | 81.9
C-H: Cc1cc([CH]O)cc(C(=O)OC2SCCS2)c1F + hydrogen atom ([H]) | 83.7
C-H: [CH2]c1cc(CO)cc(C(=O)OC2SCCS2)c1F + hydrogen atom ([H]) | 90.6
C-O: Cc1cc(CO)cc([C]=O)c1F + [O]C1SCCS1 | 91.2
C-H: Cc1cc(CO)cc(C(=O)OC2S[CH]CS2)c1F + hydrogen atom ([H]) | 92.5
C-H: Cc1cc(CO)cc(C(=O)O[C]2SCCS2)c1F + hydrogen atom ([H]) | 93.8
C-C: Cc1c[c]cc(C(=O)OC2SCCS2)c1F + [CH2]O | 100.2
O-H: Cc1cc(C[O])cc(C(=O)OC2SCCS2)c1F + hydrogen atom ([H]) | 105.0
C-C: methyl radical ([CH3]) + O=C(OC1SCCS1)c1cc(CO)c[c]c1F | 106.3
C-C: Cc1cc(CO)c[c]c1F + O=[C]OC1SCCS1 | 106.5
C-H: Cc1[c]c(CO)cc(C(=O)OC2SCCS2)c1F + hydrogen atom ([H]) | 113.6
C-H: Cc1cc(CO)[c]c(C(=O)OC2SCCS2)c1F + hydrogen atom ([H]) | 115.2
C-F: Cc1[c]c(C(=O)OC2SCCS2)cc(CO)c1 + fluorine atom ([F]) | 124.0

Cc1cc(Cc2nnn(C(C)S)n2)c(CN)cn1

C-S: C[CH]n1nnc(Cc2cc(C)ncc2CN)n1 + sulfanyl radical ([SH]) | 66.2
C-N: [CH2]c1cnc(C)cc1Cc1nnn(C(C)S)n1 + amino radical ([NH2]) | 73.9
C-H: Cc1cc(Cc2nnn(C(C)S)n2)c([CH]N)cn1 + hydrogen atom ([H]) | 81.3
C-C: Cc1cc(Cc2nnn([CH]S)n2)c(CN)cn1 + methyl radical ([CH3]) | 81.9
C-H: Cc1cc([CH]c2nnn(C(C)S)n2)c(CN)cn1 + hydrogen atom ([H]) | 84.1
C-H: C[C](S)n1nnc(Cc2cc(C)ncc2CN)n1 + hydrogen atom ([H]) | 87.8
S-H: Cc1cc(Cc2nnn(C(C)[S])n2)c(CN)cn1 + hydrogen atom ([H]) | 88.4
C-H: [CH2]c1cc(Cc2nnn(C(C)S)n2)c(CN)cn1 + hydrogen atom ([H]) | 90.8
C-C: Cc1cc(Cc2nnn(C(C)S)n2)[c]cn1 + [CH2]N | 97.2
C-C: methyl radical ([CH3]) + CC(S)n1nnc(Cc2c[c]ncc2CN)n1 | 100.0
C-H: [CH2]C(S)n1nnc(Cc2cc(C)ncc2CN)n1 + hydrogen atom ([H]) | 101.9
C-C: [CH2]c1cc(C)ncc1CN + CC(S)n1n[c]nn1 | 103.6
C-H: Cc1cc(Cc2nnn(C(C)S)n2)c(CN)[c]n1 + hydrogen atom ([H]) | 106.6
C-H: Cc1[c]c(Cc2nnn(C(C)S)n2)c(CN)cn1 + hydrogen atom ([H]) | 112.7

Cc1cc(Cl)nc(C#N)c1SCC(=O)OC(O)Cl

C-S: Cc1cc(Cl)nc(C#N)c1[S] + [CH2]C(=O)OC(O)Cl | 64.4
C-Cl: Cc1cc(Cl)nc(C#N)c1SCC(=O)O[CH]O + chlorine atom ([Cl]) | 83.8
C-C: [CH2]Sc1c(C)cc(Cl)nc1C#N + O=[C]OC(O)Cl | 89.4
C-H: Cc1cc(Cl)nc(C#N)c1S[CH]C(=O)OC(O)Cl + hydrogen atom ([H]) | 89.7
C-O: Cc1cc(Cl)nc(C#N)c1SCC([O])=O + O[CH]Cl | 90.5
C-H: [CH2]c1cc(Cl)nc(C#N)c1SCC(=O)OC(O)Cl + hydrogen atom ([H]) | 91.2
C-S: Cc1[c]c(C#N)nc(Cl)c1 + O=C(C[S])OC(O)Cl | 91.4
C-Cl: Cc1c[c]nc(C#N)c1SCC(=O)OC(O)Cl + chlorine atom ([Cl]) | 92.8
C-H: Cc1cc(Cl)nc(C#N)c1SCC(=O)O[C](O)Cl + hydrogen atom ([H]) | 98.1
C-O: Cc1cc(Cl)nc(C#N)c1SCC(=O)O[CH]Cl + hydroxyl radical ([OH]) | 101.9
C-C: methyl radical ([CH3]) + N#Cc1nc(Cl)c[c]c1SCC(=O)OC(O)Cl | 106.7
O-H: Cc1cc(Cl)nc(C#N)c1SCC(=O)OC([O])Cl + hydrogen atom ([H]) | 112.1
C-H: Cc1[c]c(Cl)nc(C#N)c1SCC(=O)OC(O)Cl + hydrogen atom ([H]) | 114.4
C-C: Cc1cc(Cl)n[c]c1SCC(=O)OC(O)Cl + [C]#N | 126.5

Cc1cc(F)ns1

C-H: [CH2]c1cc(F)ns1 + hydrogen atom ([H]) | 89.4
C-C: methyl radical ([CH3]) + Fc1c[c]sn1 | 108.7
C-H: Cc1[c]c(F)ns1 + hydrogen atom ([H]) | 117.8
C-F: Cc1c[c]ns1 + fluorine atom ([F]) | 125.5

Cc1cc(N(C)C)c(OC(C)OC(F)(F)F)nn1

C-O: Cc1cc(N(C)C)c([O])nn1 + C[CH]OC(F)(F)F | 71.0
C-N: C[N]c1cc(C)nnc1OC(C)OC(F)(F)F + methyl radical ([CH3]) | 74.2
C-H: [CH2]N(C)c1cc(C)nnc1OC(C)OC(F)(F)F + hydrogen atom ([H]) | 91.9
C-H: [CH2]c1cc(N(C)C)c(OC(C)OC(F)(F)F)nn1 + hydrogen atom ([H]) | 92.2
C-C: Cc1cc(N(C)C)c(O[CH]OC(F)(F)F)nn1 + methyl radical ([CH3]) | 95.5
C-N: Cc1c[c]c(OC(C)OC(F)(F)F)nn1 + C[N]C | 97.1
C-O: Cc1cc(N(C)C)[c]nn1 + CC([O])OC(F)(F)F | 98.1
C-H: C[C](Oc1nnc(C)cc1N(C)C)OC(F)(F)F + hydrogen atom ([H]) | 101.1
C-O: C[CH]Oc1nnc(C)cc1N(C)C + [O]C(F)(F)F | 101.6
C-O: Cc1cc(N(C)C)c(OC(C)[O])nn1 + F[C](F)F | 101.9
C-C: methyl radical ([CH3]) + CC(Oc1nn[c]cc1N(C)C)OC(F)(F)F | 102.2
C-H: [CH2]C(Oc1nnc(C)cc1N(C)C)OC(F)(F)F + hydrogen atom ([H]) | 104.3
C-H: Cc1[c]c(N(C)C)c(OC(C)OC(F)(F)F)nn1 + hydrogen atom ([H]) | 111.2
C-F: Cc1cc(N(C)C)c(OC(C)O[C](F)F)nn1 + fluorine atom ([F]) | 128.0